Isomers (computed, gas phase, 298.15 K, from a machine-learned potential, ±0.3 kcal/mol)

C9H13F3O:

isomer: ΔH relative to the lowest isomer listed (kcal/mol)
- C=C[C@@H](CO)C[C@H](C=C)C(F)(F)F: 0.0
- C=C[C@@H](CO)C[C@@H](C=C)C(F)(F)F: 0.1

C16H19NO:

- C=C[C@@H](CC#N)C[C@H](C=C)c1ccc(OC)cc1: 0.0
- C=C[C@@H](CC#N)C[C@@H](C=C)c1ccc(OC)cc1: 0.7

C7H13NSi:

- C#CC(=N)C[Si](C)(C)C: 0.0
- C#C[C@@H]1N[C@H]1[Si](C)(C)C: 21.9